## Conformers, computed (gas phase, atoms numbered as in the SMILES, hydrogens last, ±0.004 eV)

### CC(=O)N[C@H]1CCC[C@@H]2CC[C@H]21

conformer: shape, ΔE (eV)
1: C1-C2-N4-C5 178°; C2-N4-C5-C6 158°; N4 on C5 axial; C10 on C9 equatorial; C11 on C12 equatorial, 0.000
2: C1-C2-N4-C5 178°; C2-N4-C5-C6 81°; N4 on C5 axial; C10 on C9 equatorial; C11 on C12 equatorial, 0.003
3: C1-C2-N4-C5 -13°; C2-N4-C5-C6 159°; N4 on C5 axial; C10 on C9 equatorial; C11 on C12 equatorial, 0.074
4: C1-C2-N4-C5 9°; C2-N4-C5-C6 87°; N4 on C5 axial; C10 on C9 equatorial; C11 on C12 equatorial, 0.105

### CC(=O)N[C@H]1CCC[C@@H]2CC[C@@H]21

1: C1-C2-N4-C5 -180°; C2-N4-C5-C6 84°, 0.000
2: C1-C2-N4-C5 177°; C2-N4-C5-C6 121°, 0.012
3: C1-C2-N4-C5 178°; C2-N4-C5-C6 161°, 0.051
4: C1-C2-N4-C5 13°; C2-N4-C5-C6 86°, 0.108
5: C1-C2-N4-C5 -179°; C2-N4-C5-C6 87°, 0.121

### C=C[C@H](OC(=O)CC(C)(C)C)OC(F)(F)F

1: C1-C2-C3-O4 -111°; C2-C3-O4-C5 95°; C3-O4-C5-O6 0°; O4-C5-C7-C8 100°; C5-C7-C8-C9 66°, 0.000
2: C1-C2-C3-O4 -11°; C2-C3-O4-C5 129°; C3-O4-C5-O6 -2°; O4-C5-C7-C8 -92°; C5-C7-C8-C9 -57°, 0.007
3: C1-C2-C3-O4 -109°; C2-C3-O4-C5 90°; C3-O4-C5-O6 0°; O4-C5-C7-C8 -109°; C5-C7-C8-C9 -68°, 0.010
4: C1-C2-C3-O4 -114°; C2-C3-O4-C5 111°; C3-O4-C5-O6 -5°; O4-C5-C7-C8 173°; C5-C7-C8-C9 63°, 0.020